# Geometry (calculated, isolated molecules, Å, at the energy minimum)

## COC(CC(C)(C)C)(OC)c1ccncc1, C13H21NO2

37
C13H21NO2
C -0.63 -2.21 1.83
O -0.43 -0.82 1.62
C -0.85 -0.33 0.37
C -0.15 -0.99 -0.82
C 1.36 -0.82 -1.07
C 1.72 -1.83 -2.16
C 2.21 -1.12 0.17
C 1.72 0.57 -1.59
O -2.22 -0.63 0.15
C -3.11 -0.13 1.14
C -0.65 1.17 0.42
C 0.08 1.81 1.41
C 0.24 3.19 1.35
N -0.28 3.96 0.38
C -1.00 3.34 -0.56
C -1.21 1.96 -0.58
H -0.51 -2.37 2.90
H -1.63 -2.52 1.53
H 0.11 -2.81 1.30
H -0.68 -0.64 -1.71
H -0.38 -2.06 -0.75
H 1.50 -2.85 -1.84
H 2.78 -1.77 -2.40
H 1.16 -1.64 -3.07
H 3.27 -1.04 -0.09
H 2.04 -2.13 0.53
H 2.00 -0.43 0.98
H 2.76 0.58 -1.92
H 1.61 1.34 -0.83
H 1.09 0.84 -2.44
H -4.09 -0.51 0.88
H -3.13 0.96 1.14
H -2.83 -0.49 2.13
H 0.52 1.24 2.22
H 0.81 3.70 2.11
H -1.42 3.97 -1.32
H -1.80 1.52 -1.37

Rotational constants (GHz): 0.664, 0.484, 0.367

## C=CCC[C@@](N)(C#N)c1ccc(F)cc1, C12H13FN2

28
C12H13FN2
C -1.29 2.39 -2.84
C -1.95 1.68 -1.92
C -1.38 0.53 -1.16
C -1.31 0.85 0.33
C -0.77 -0.31 1.20
N -0.75 0.15 2.59
C -1.69 -1.47 1.04
N -2.43 -2.34 0.94
C 0.64 -0.69 0.79
C 1.67 0.21 1.05
C 2.97 -0.07 0.66
C 3.22 -1.26 -0.01
F 4.48 -1.54 -0.39
C 2.22 -2.18 -0.28
C 0.92 -1.88 0.12
H -0.26 2.14 -3.09
H -1.74 3.22 -3.35
H -2.98 1.95 -1.69
H -0.38 0.31 -1.53
H -1.99 -0.36 -1.31
H -0.65 1.70 0.51
H -2.30 1.12 0.70
H -1.69 0.40 2.89
H -0.42 -0.58 3.20
H 1.46 1.12 1.58
H 3.78 0.61 0.85
H 2.46 -3.09 -0.79
H 0.14 -2.59 -0.09

Rotational constants (GHz): 0.748, 0.400, 0.323

## CC(=O)[C@@H]1C[C@@H](S(C)(=O)=O)CO1, C7H12O4S

24
C7H12O4S
C 2.54 -0.59 -2.71
C 2.20 -0.75 -1.25
O 2.86 -1.42 -0.49
C 0.99 0.00 -0.74
C 0.32 -0.62 0.47
C -1.14 -0.17 0.32
S -1.61 1.07 1.51
C -1.65 0.20 3.05
O -0.55 2.05 1.58
O -2.94 1.49 1.19
C -1.20 0.46 -1.09
O -0.02 0.02 -1.74
H 2.63 0.47 -2.95
H 3.46 -1.11 -2.93
H 1.72 -0.98 -3.31
H 1.30 1.03 -0.51
H 0.40 -1.71 0.42
H 0.78 -0.29 1.40
H -1.85 -0.98 0.43
H -2.39 -0.59 2.99
H -1.95 0.94 3.79
H -0.66 -0.18 3.27
H -2.05 0.12 -1.67
H -1.21 1.55 -1.02

Rotational constants (GHz): 1.950, 0.458, 0.414

## CC(=O)[C@@H]1C[C@H](S(C)(=O)=O)CO1, C7H12O4S

24
C7H12O4S
C -2.56 1.81 0.25
C -1.08 1.70 0.48
O -0.30 2.58 0.20
C -0.61 0.39 1.12
C 0.91 0.21 1.17
C 1.14 -1.17 0.55
S 1.92 -1.10 -1.06
C 0.90 -0.05 -2.04
O 3.19 -0.45 -0.88
O 1.86 -2.42 -1.61
C -0.26 -1.77 0.49
O -1.13 -0.67 0.31
H -3.09 1.69 1.19
H -2.79 2.78 -0.19
H -2.89 1.00 -0.40
H -1.04 0.33 2.12
H 1.27 0.23 2.20
H 1.42 1.00 0.63
H 1.84 -1.79 1.11
H 0.89 0.95 -1.62
H -0.09 -0.47 -2.11
H 1.38 -0.04 -3.02
H -0.41 -2.47 -0.32
H -0.48 -2.28 1.44

Rotational constants (GHz): 1.571, 0.570, 0.522

## O/N=C\c1sncc1B(O)O, C4H5BN2O3S

16
C4H5BN2O3S
O 2.31 -2.55 -0.31
N 0.96 -2.74 -0.59
C 0.29 -1.67 -0.40
C 0.77 -0.37 0.04
S 2.40 0.01 0.43
N 2.11 1.58 0.81
C 0.83 1.83 0.65
C -0.00 0.77 0.21
B -1.53 0.96 -0.01
O -2.29 -0.09 -0.45
O -2.03 2.20 0.27
H 2.69 -3.41 -0.49
H -0.77 -1.76 -0.61
H 0.47 2.83 0.87
H -3.22 0.10 -0.56
H -2.97 2.31 0.13

Rotational constants (GHz): 1.491, 0.771, 0.508